Computed conformers (gas phase, atoms numbered as in the SMILES, hydrogens last, machine-learned potential, ±0.4 kJ/mol)

Fc1cnc(C#C[C@@H]2CCCNC2)cn1

{"conformer": "1", "shape": "C7 on C8 equatorial", "energy_above_the_lowest_kj_per_mol": 0.0}
{"conformer": "2", "shape": "differs in other angles", "energy_above_the_lowest_kj_per_mol": 23.3}
{"conformer": "3", "shape": "differs in other angles", "energy_above_the_lowest_kj_per_mol": 23.5}
{"conformer": "4", "shape": "differs in other angles", "energy_above_the_lowest_kj_per_mol": 24.5}
{"conformer": "5", "shape": "differs in other angles", "energy_above_the_lowest_kj_per_mol": 26.5}

Fc1cnc(C/N=C\c2nccc3c2cnc2ccccc23)cn1

{"conformer": "1", "shape": "N4-C5-C6-N7 -134°; C5-C6-N7-C8 91°; N7-C8-C9-N10 96°", "energy_above_the_lowest_kj_per_mol": 0.0}
{"conformer": "2", "shape": "N4-C5-C6-N7 -166°; C5-C6-N7-C8 158°; N7-C8-C9-N10 41°", "energy_above_the_lowest_kj_per_mol": 0.7}
{"conformer": "3", "shape": "N4-C5-C6-N7 163°; C5-C6-N7-C8 108°; N7-C8-C9-N10 -49°", "energy_above_the_lowest_kj_per_mol": 1.5}
{"conformer": "4", "shape": "N4-C5-C6-N7 -146°; C5-C6-N7-C8 -111°; N7-C8-C9-N10 49°", "energy_above_the_lowest_kj_per_mol": 1.7}

Fc1cnc(Oc2ccccc2)nc1C(F)(F)F

{"conformer": "1", "shape": "N4-C5-O6-C7 176°; C5-O6-C7-C8 101°; N13-C14-C15-F16 -121°", "energy_above_the_lowest_kj_per_mol": 0.0}
{"conformer": "2", "shape": "N4-C5-O6-C7 3°; C5-O6-C7-C8 82°; N13-C14-C15-F16 120°", "energy_above_the_lowest_kj_per_mol": 1.0}

Fc1cncc(/N=N/c2nc3nccnc3o2)n1

{"conformer": "1", "shape": "C5-C6-N7-N8 -179°; N7-N8-C9-N10 179°", "energy_above_the_lowest_kj_per_mol": 0.0}
{"conformer": "2", "shape": "C5-C6-N7-N8 174°; N7-N8-C9-N10 -14°", "energy_above_the_lowest_kj_per_mol": 3.5}

Fc1cncc(Nc2ccnc(F)c2)c1

{"conformer": "1", "shape": "C5-C6-N7-C8 147°; C6-N7-C8-C9 -13°", "energy_above_the_lowest_kj_per_mol": 0.0}
{"conformer": "2", "shape": "C5-C6-N7-C8 47°; C6-N7-C8-C9 -177°", "energy_above_the_lowest_kj_per_mol": 1.4}

Fc1cncc2c1CNCC2

{"conformer": "1", "shape": "differs in other angles", "energy_above_the_lowest_kj_per_mol": 0.0}
{"conformer": "2", "shape": "differs in other angles", "energy_above_the_lowest_kj_per_mol": 0.8}